Computed electron affinities of radicals (gas phase, 298.15 K, ±2 kJ/mol):

radical: anion, electron affinity (kJ/mol)
C=C(C=C[N]C(C)=O)N(C)C: C=C(C=C[N-]C(C)=O)N(C)C, 228
[CH2]C(=O)NC=CC(=C)N(C)C: C=C(C=CNC([CH2-])=O)N(C)C, 190
C=C(C=C[O])S(C)(=O)=O: C=C(C=C[O-])S(C)(=O)=O, 257
[CH2]S(=O)(=O)C(=C)C=CO: C=C(C=CO)S([CH2-])(=O)=O, 258
C=C(C=C[O])c1ccc(F)cc1: C=C(C=C[O-])c1ccc(F)cc1, 208
C=C(C=C[O])c1ccccc1: C=C(C=C[O-])c1ccccc1, 194
[CH2]C(=O)OC=CC(=C)c1ccccc1: C=C(C=COC([CH2-])=O)c1ccccc1, 225